**Conformers of C[C@H](CO)[C@H]1C[C@H]2C[C@H]3CC[C@H]3[C@@H]2S1 (calculated, gas phase, atoms numbered as in the SMILES, hydrogens last, from a machine-learned potential, ±0.1 kcal/mol)**

{"conformer": "1", "shape": "C1-C2-C3-O4 158°; C2-C3-O4-H21 53°; C1-C2-C5-C6 58°", "energy_above_the_lowest_kcal_per_mol": 0.00}
{"conformer": "2", "shape": "C1-C2-C3-O4 -66°; C2-C3-O4-H21 176°; C1-C2-C5-C6 177°", "energy_above_the_lowest_kcal_per_mol": 0.38}
{"conformer": "3", "shape": "C1-C2-C3-O4 173°; C2-C3-O4-H21 170°; C1-C2-C5-C6 -65°", "energy_above_the_lowest_kcal_per_mol": 0.38}
{"conformer": "4", "shape": "C1-C2-C3-O4 -174°; C2-C3-O4-H21 -10°; C1-C2-C5-C6 77°", "energy_above_the_lowest_kcal_per_mol": 0.44}
{"conformer": "5", "shape": "C1-C2-C3-O4 60°; C2-C3-O4-H21 -66°; C1-C2-C5-C6 180°", "energy_above_the_lowest_kcal_per_mol": 0.79}